Conformers (calculated, gas phase, atoms numbered as in the SMILES, hydrogens last, machine-learned potential, ±0.1 kcal/mol):

**C=CO[C@H](/C=C\C=O)C(=O)OC**

conformer	shape	relative energy (kcal/mol)
1	C1-C2-O3-C4 0°; C2-O3-C4-C5 -173°; O3-C4-C5-C6 157°; C5-C6-C7-O8 180°; O3-C4-C9-O10 -148°	0.00
2	C1-C2-O3-C4 0°; C2-O3-C4-C5 -172°; O3-C4-C5-C6 151°; C5-C6-C7-O8 177°; O3-C4-C9-O10 29°	0.18
3	C1-C2-O3-C4 2°; C2-O3-C4-C5 -76°; O3-C4-C5-C6 175°; C5-C6-C7-O8 2°; O3-C4-C9-O10 102°	0.96
4	C1-C2-O3-C4 1°; C2-O3-C4-C5 -172°; O3-C4-C5-C6 141°; C5-C6-C7-O8 7°; O3-C4-C9-O10 30°	1.35
5	C1-C2-O3-C4 3°; C2-O3-C4-C5 -74°; O3-C4-C5-C6 -42°; C5-C6-C7-O8 177°; O3-C4-C9-O10 22°	2.13

**O=CCC(=O)NCC(F)(F)F**

conformer	shape	relative energy (kcal/mol)
1	O1-C2-C3-C4 -3°; C2-C3-C4-O5 -174°; C3-C4-N6-C7 178°; C4-N6-C7-C8 -107°; N6-C7-C8-F9 -180°; hydrogen bond N6-H···O1 1.93 Å	0.00
2	O1-C2-C3-C4 5°; C2-C3-C4-O5 176°; C3-C4-N6-C7 178°; C4-N6-C7-C8 -107°; N6-C7-C8-F9 -60°; hydrogen bond N6-H···O1 1.93 Å	0.02
3	O1-C2-C3-C4 -136°; C2-C3-C4-O5 -54°; C3-C4-N6-C7 178°; C4-N6-C7-C8 -108°; N6-C7-C8-F9 -59°	1.72
4	O1-C2-C3-C4 -136°; C2-C3-C4-O5 -56°; C3-C4-N6-C7 -177°; C4-N6-C7-C8 107°; N6-C7-C8-F9 59°	1.85
5	O1-C2-C3-C4 -138°; C2-C3-C4-O5 -53°; C3-C4-N6-C7 -178°; C4-N6-C7-C8 110°; N6-C7-C8-F9 59°	1.87

17
O=CCC(=O)NCC(F)(F)F conformer 1, 0.00 kcal/mol
O 1.2338 -2.3601 0.0060
C 0.5303 -2.4711 0.9837
C -0.3177 -1.3958 1.6013
C -0.3134 0.0274 1.0683
O -0.9313 0.8886 1.6644
N 0.3909 0.2531 -0.0666
C 0.4205 1.5558 -0.6675
C -0.4039 1.5978 -1.9331
F -0.3557 2.8151 -2.4807
F -1.6824 1.2978 -1.7102
F 0.0568 0.7279 -2.8424
H 0.4696 -3.4408 1.5047
H -1.3536 -1.7458 1.5732
H -0.0748 -1.3453 2.6648
H 0.8928 -0.5225 -0.4740
H 1.4363 1.8469 -0.9278
H 0.0019 2.2709 0.0358

17
O=CCC(=O)NCC(F)(F)F conformer 2, 0.02 kcal/mol
O -2.3006 1.2509 0.2233
C -2.5971 0.1646 0.6654
C -1.7626 -1.0833 0.6047
C -0.3474 -1.0688 0.0503
O 0.3181 -2.0860 0.0897
N 0.0891 0.0984 -0.4805
C 1.4218 0.2203 -0.9982
C 2.2986 1.0402 -0.0804
F 1.8137 2.2800 0.0741
F 3.5294 1.1502 -0.5877
F 2.4006 0.5011 1.1331
H -3.5702 0.0268 1.1648
H -1.7095 -1.5016 1.6121
H -2.3287 -1.8218 0.0299
H -0.5302 0.8954 -0.4439
H 1.4214 0.7068 -1.9719
H 1.8535 -0.7731 -1.0846

17
O=CCC(=O)NCC(F)(F)F conformer 3, 1.72 kcal/mol
O -3.8030 -1.1409 0.7986
C -3.1082 -0.3566 0.2038
C -1.8180 -0.7558 -0.4779
C -0.7381 0.2595 -0.1775
O -0.9031 1.4445 -0.3885
N 0.4028 -0.2473 0.3686
C 1.5268 0.5956 0.6643
C 2.6648 0.3559 -0.3004
F 3.0750 -0.9211 -0.2518
F 3.7086 1.1262 0.0086
F 2.3192 0.6119 -1.5598
H -3.3713 0.7084 0.1200
H -1.5616 -1.7736 -0.1930
H -1.9889 -0.7169 -1.5559
H 0.4848 -1.2384 0.5006
H 1.2072 1.6301 0.5704
H 1.9031 0.4183 1.6700

17
O=CCC(=O)NCC(F)(F)F conformer 4, 1.85 kcal/mol
O 1.0620 0.9276 -3.4486
C 0.7805 1.4262 -2.3890
C 1.4591 1.0367 -1.0930
C 0.4300 0.8804 0.0037
O -0.3288 1.7827 0.2975
N 0.4188 -0.3334 0.6240
C -0.5539 -0.6441 1.6340
C -1.5899 -1.6180 1.1215
F -1.0149 -2.7649 0.7266
F -2.2640 -1.1346 0.0811
F -2.4656 -1.9160 2.0826
H 0.0087 2.2054 -2.2976
H 2.1044 1.8676 -0.8003
H 2.0679 0.1513 -1.2603
H 1.0305 -1.0571 0.2935
H -1.0562 0.2787 1.9124
H -0.0886 -1.0882 2.5120

**CCCC(=O)C[C@H](O)[N+](=O)[O-]**

conformer	shape	relative energy (kcal/mol)
1	C1-C2-C3-C4 -70°; C2-C3-C4-O5 -15°; C3-C4-C6-C7 157°; C4-C6-C7-O8 57°; C6-C7-O8-H22 -51°; hydrogen bond O8-H···O5 1.96 Å	0.00
2	C1-C2-C3-C4 -71°; C2-C3-C4-O5 -14°; C3-C4-C6-C7 154°; C4-C6-C7-O8 54°; C6-C7-O8-H22 -48°; hydrogen bond O8-H···O5 1.92 Å	0.03
3	C1-C2-C3-C4 -72°; C2-C3-C4-O5 -7°; C3-C4-C6-C7 -142°; C4-C6-C7-O8 -167°; C6-C7-O8-H22 -170°	0.78
4	C1-C2-C3-C4 -179°; C2-C3-C4-O5 3°; C3-C4-C6-C7 -143°; C4-C6-C7-O8 -166°; C6-C7-O8-H22 -169°	0.79
5	C1-C2-C3-C4 177°; C2-C3-C4-O5 -120°; C3-C4-C6-C7 158°; C4-C6-C7-O8 57°; C6-C7-O8-H22 -50°; hydrogen bond O8-H···O5 1.94 Å	0.97